Heats of reaction (computed, isolated molecules, 298.15 K, ±0.7 kcal/mol)

reaction: type; ΔH (kcal/mol); ΔG (kcal/mol); log10 K
O=C(NCCO)NCC(F)(F)F + ClCl (chlorine) ⇌ O=C(NCCO)NC(Cl)C(F)(F)F + Cl (hydrogen chloride): chlorination of a saturated carbon; -26.9; -26.1; 19.2
O=C(NCCO)NCC(F)(F)F + O (water) ⇌ NCC(F)(F)F + O=C(O)NCCO: hydrolysis of the C(=O)-N bond; 1.3; 0.3; -0.2
O=C(NCCO)NCC(F)(F)F + C (methane) ⇌ CCNC(=O)NCC(F)(F)F + CO (methanol): exchange of groups with methane; 7.0; 5.0; -3.6
O=C(NCCO)NCC(F)(F)F + C (methane) ⇌ CCNC(=O)NCCO + FC(F)F (fluoroform): exchange of groups with methane; 7.0; 5.5; -4.0